Computed geometry and vibrations (gas phase, Å, at the energy minimum)

COc1c[nH]c2cc(NC(C)=O)ccc12, C11H12N2O2

27
C11H12N2O2
C -4.2492 -2.2638 1.4972
O -2.9118 -1.8550 1.6966
C -2.3822 -1.1759 0.6514
C -2.9469 -0.8306 -0.5473
N -1.9969 -0.1389 -1.2906
C -0.8367 -0.0436 -0.5745
C 0.3737 0.5579 -0.9293
C 1.3938 0.4976 0.0059
N 2.6698 1.0503 -0.2193
C 3.1232 1.7441 -1.3060
C 4.5471 2.2320 -1.1670
O 2.4515 1.9787 -2.2931
C 1.2078 -0.1392 1.2553
C 0.0077 -0.7284 1.5893
C -1.0389 -0.6865 0.6615
H -4.8987 -1.3996 1.3391
H -4.5522 -2.7884 2.3969
H -4.3251 -2.9333 0.6371
H -3.9305 -1.0109 -0.9397
H -2.1433 0.2335 -2.2080
H 0.5245 1.0452 -1.8778
H 3.3255 0.9285 0.5317
H 4.5528 3.1717 -0.6155
H 4.9479 2.4100 -2.1590
H 5.1779 1.5190 -0.6388
H 2.0314 -0.1615 1.9580
H -0.1222 -1.2132 2.5460

Vibrational wavenumbers, cm⁻¹: 8, 38, 58, 88, 115, 152, 185, 196, 226, 254, 281, 315, 318, 382, 421, 450, 499, 522, 552, 583, 606, 612, 647, 664, 718, 727, 765, 793, 806, 839, 888, 952, 968, 970, 1023, 1040, 1057, 1102, 1140, 1175, 1186, 1191, 1217, 1260, 1274, 1286, 1323, 1367, 1394, 1405, 1446, 1477, 1481, 1496, 1498, 1500, 1517, 1549, 1565, 1622, 1641, 1678, 1754, 3011, 3052, 3074, 3125, 3157, 3166, 3169, 3206, 3246, 3278, 3641, 3701
Zero-point energy: 5.895 eV
Entropy at 298.15 K (vibrations below 60 cm^-1 counted as 60): 495.5 J/(mol K)
Rotational constants (GHz): 2.028, 0.275, 0.243

CCC[Si](C)(C)[C@@H]1CCN[C@@H]1C(C)(C)[C@](Br)(Cc1nnno1)NN, C15H31BrN6OSi

55
C15H31BrN6OSi
C -3.3708 -3.4768 -0.0731
C -2.6111 -2.4963 -0.9562
C -1.0984 -2.7410 -0.9346
Si -0.0850 -1.5044 -1.9246
C 1.6516 -2.1823 -2.1458
C -0.8907 -1.4387 -3.6170
C -0.0619 0.2950 -1.2986
C 0.7317 1.1362 -2.3411
C 2.1433 1.3114 -1.7165
N 2.1001 0.7110 -0.3741
C 0.6748 0.7806 -0.0221
C 0.3644 0.1874 1.3776
C -1.1242 -0.1362 1.4932
C 1.1657 -1.1036 1.5784
C 0.7497 1.2637 2.4397
Br 0.7982 0.2349 4.3746
C -0.3188 2.3031 2.8245
C -0.5301 3.3189 1.7570
N 0.1960 4.3738 1.5402
N -0.3856 4.9640 0.4407
N -1.3776 4.3282 0.0326
O -1.5286 3.1980 0.8940
N 1.9614 1.8339 2.1923
N 2.5625 2.7399 3.0744
H -3.0562 -3.3813 0.9668
H -4.4462 -3.3076 -0.1168
H -3.1768 -4.5039 -0.3837
H -2.9730 -2.5732 -1.9835
H -2.8359 -1.4752 -0.6359
H -0.8952 -3.7202 -1.3849
H -0.7478 -2.8234 0.0973
H 2.1496 -2.4175 -1.2040
H 1.5997 -3.1097 -2.7201
H 2.2871 -1.4921 -2.7036
H -1.8293 -0.8828 -3.5945
H -0.2512 -0.9812 -4.3713
H -1.1170 -2.4536 -3.9514
H -1.1048 0.6283 -1.2818
H 0.2567 2.1088 -2.4700
H 0.7829 0.6748 -3.3259
H 2.3892 2.3682 -1.6208
H 2.9278 0.8403 -2.3054
H 2.3424 -0.2692 -0.4661
H 0.4542 1.8526 0.0291
H -1.3704 -0.3977 2.5225
H -1.3581 -0.9907 0.8674
H -1.7573 0.6902 1.1721
H 1.0988 -1.7173 0.6806
H 2.2174 -0.9105 1.7849
H 0.7634 -1.6773 2.4083
H -1.2532 1.8134 3.0719
H 0.0263 2.8323 3.7073
H 2.6035 1.3289 1.5996
H 2.4362 2.4007 4.0249
H 2.1203 3.6454 2.9716

Vibrational wavenumbers, cm⁻¹: 28, 33, 40, 49, 60, 78, 86, 94, 111, 121, 122, 134, 138, 149, 160, 164, 176, 188, 199, 203, 221, 240, 246, 254, 258, 272, 280, 291, 310, 314, 323, 340, 345, 360, 366, 388, 401, 427, 442, 511, 544, 585, 616, 640, 660, 673, 676, 680, 683, 692, 698, 714, 722, 766, 770, 788, 798, 811, 834, 845, 855, 871, 902, 907, 914, 928, 956, 971, 978, 989, 998, 1010, 1018, 1028, 1041, 1044, 1059, 1063, 1070, 1091, 1096, 1125, 1158, 1165, 1199, 1208, 1232, 1236, 1243, 1246, 1259, 1269, 1287, 1292, 1296, 1312, 1319, 1334, 1344, 1350, 1357, 1372, 1378, 1397, 1403, 1412, 1415, 1429, 1430, 1460, 1460, 1465, 1470, 1473, 1474, 1479, 1499, 1500, 1505, 1506, 1507, 1512, 1520, 1524, 1528, 1555, 1576, 1676, 3004, 3014, 3023, 3026, 3026, 3028, 3030, 3050, 3052, 3054, 3056, 3065, 3072, 3097, 3100, 3103, 3106, 3107, 3111, 3116, 3120, 3121, 3123, 3128, 3148, 3177, 3183, 3433, 3507, 3545, 3556
Zero-point energy: 12.792 eV
Entropy at 298.15 K (vibrations below 60 cm^-1 counted as 60): 756.0 J/(mol K)
Rotational constants (GHz): 0.228, 0.139, 0.115

CCC[Si](C)(C)[C@@H]1CCN[C@H]1C(C)(C)[C@](Br)(Cc1nnno1)NN, C15H31BrN6OSi

55
C15H31BrN6OSi
C 3.4008 -2.7556 2.7544
C 3.2538 -2.3251 1.3012
C 2.0206 -1.4454 1.0740
Si 1.8022 -0.8673 -0.6978
C 1.7210 -2.3552 -1.8255
C 3.2563 0.2095 -1.1813
C 0.1796 0.0915 -0.8768
C -0.0314 0.6164 -2.3128
C 0.4657 2.0504 -2.2305
N -0.0123 2.4855 -0.9155
C 0.0622 1.3464 0.0229
C -1.0911 1.4088 1.0848
C -0.9732 2.8041 1.7196
C -0.8194 0.3759 2.1743
C -2.4939 1.1808 0.4649
Br -4.0196 2.1974 1.9924
C -3.2253 -0.1593 0.6090
C -2.8086 -1.1862 -0.3866
N -3.0070 -1.1593 -1.6704
N -2.4466 -2.3317 -2.1247
N -1.9626 -3.0124 -1.1982
O -2.1866 -2.2865 0.0114
N -2.6694 1.8041 -0.7008
N -3.8911 1.8548 -1.3833
H 2.5227 -3.3131 3.0812
H 3.5029 -1.8870 3.4056
H 4.2753 -3.3894 2.8987
H 4.1540 -1.7884 0.9914
H 3.1929 -3.2117 0.6662
H 2.0730 -0.5767 1.7390
H 1.1258 -2.0006 1.3764
H 0.8877 -3.0076 -1.5581
H 2.6386 -2.9417 -1.7574
H 1.5941 -2.0666 -2.8697
H 3.2968 1.1289 -0.5941
H 3.2177 0.4843 -2.2363
H 4.1928 -0.3266 -1.0181
H -0.5945 -0.6301 -0.6234
H 0.5065 0.0428 -3.0676
H -1.0889 0.6024 -2.5768
H 1.5565 2.0824 -2.3068
H 0.0491 2.6857 -3.0113
H 0.5041 3.2807 -0.5681
H 0.9631 1.4368 0.6451
H -1.3624 3.5836 1.0681
H -1.5170 2.8507 2.6567
H 0.0819 3.0077 1.9168
H -1.5927 0.4303 2.9406
H -0.7695 -0.6427 1.7895
H 0.1364 0.5971 2.6484
H -4.2859 0.0179 0.4587
H -3.1014 -0.5466 1.6125
H -1.9948 2.5267 -0.9331
H -4.6089 2.0876 -0.6978
H -4.0802 0.9418 -1.7812

Vibrational wavenumbers, cm⁻¹: 16, 33, 43, 54, 61, 66, 69, 79, 86, 92, 104, 125, 133, 141, 159, 165, 178, 185, 202, 213, 215, 234, 236, 245, 253, 257, 274, 287, 310, 320, 325, 334, 349, 359, 373, 386, 404, 410, 438, 521, 544, 581, 621, 633, 649, 655, 666, 677, 690, 696, 706, 741, 745, 756, 764, 777, 823, 826, 838, 858, 880, 887, 902, 914, 917, 940, 944, 968, 977, 982, 986, 1000, 1017, 1034, 1038, 1045, 1060, 1070, 1089, 1099, 1112, 1137, 1163, 1177, 1190, 1205, 1223, 1232, 1234, 1244, 1249, 1258, 1272, 1287, 1296, 1308, 1314, 1338, 1345, 1358, 1372, 1381, 1390, 1399, 1403, 1414, 1426, 1428, 1442, 1447, 1458, 1461, 1464, 1466, 1471, 1473, 1492, 1498, 1499, 1506, 1507, 1511, 1513, 1521, 1533, 1572, 1582, 1666, 2956, 3003, 3019, 3024, 3027, 3028, 3031, 3031, 3036, 3044, 3056, 3068, 3086, 3104, 3104, 3107, 3109, 3110, 3111, 3112, 3116, 3117, 3118, 3119, 3127, 3162, 3189, 3408, 3449, 3534, 3554
Zero-point energy: 12.772 eV
Entropy at 298.15 K (vibrations below 60 cm^-1 counted as 60): 768.2 J/(mol K)
Rotational constants (GHz): 0.262, 0.127, 0.120